## Calculated geometry and vibrations (gas phase, Å, at the energy minimum)

### NN[C@@H]1O[C@@H](OC(F)(F)F)CCC[C@H]1C=O, C8H13F3N2O3

Frequencies (harmonic, cm-1): 36, 44, 58, 82, 109, 120, 139, 174, 216, 249, 264, 293, 312, 331, 362, 378, 421, 429, 457, 508, 508, 537, 603, 622, 642, 675, 696, 779, 811, 856, 885, 908, 945, 951, 972, 1004, 1012, 1033, 1084, 1102, 1128, 1151, 1173, 1178, 1198, 1202, 1219, 1258, 1273, 1278, 1293, 1315, 1328, 1341, 1363, 1388, 1391, 1398, 1402, 1420, 1423, 1429, 1492, 1496, 1503, 1531, 1681, 1781, 2923, 3012, 3042, 3044, 3054, 3065, 3084, 3093, 3096, 3114, 3479, 3530, 3584
Zero-point energy: 144.0 kcal/mol
Entropy at 298.15 K (vibrations below 60 cm^-1 counted as 60): 518.9 J/(mol K)
Rotational constants (GHz): 0.960, 0.319, 0.259

29
C8H13F3N2O3
H -1.6598 2.0273 0.4633
C -1.3386 0.1111 1.4120
C 2.5338 1.8493 0.0130
H 0.4951 3.0587 1.2851
C 0.8537 0.0909 -0.4767
H 3.1011 1.1337 0.6362
C 1.0577 1.5586 -0.1229
C -1.4031 -0.5783 0.0629
C -1.8317 -2.8533 -0.4377
H -1.4891 2.0923 2.2044
F -1.4945 -4.0756 -0.0675
C 0.3776 1.9791 1.1835
H -2.2772 -0.1007 1.9234
H 1.0714 -0.5720 0.3654
H 0.6707 2.1579 -0.9500
O 3.0750 2.8149 -0.4655
H 0.9148 1.5265 2.0240
F -3.1597 -2.7331 -0.3305
O -0.5122 -0.1133 -0.8882
C -1.0999 1.6147 1.3054
H 2.1625 -2.1762 -1.4515
H -2.3865 -0.4702 -0.3907
H 1.6116 0.3893 -2.3205
N 1.6139 -1.5689 -2.0437
F -1.5418 -2.7140 -1.7364
N 1.7392 -0.2459 -1.5433
H 0.6450 -1.8664 -2.0032
H -0.5512 -0.3546 2.0075
O -1.1777 -1.9816 0.3422

### NN[C@@H]1O[C@H](OC(F)(F)F)CCC[C@@H]1C=O, C8H13F3N2O3

Frequencies (harmonic, cm-1): 27, 34, 64, 78, 98, 132, 166, 184, 220, 230, 261, 287, 308, 324, 345, 357, 418, 452, 461, 496, 526, 583, 628, 633, 684, 691, 697, 773, 809, 864, 879, 904, 928, 946, 954, 991, 1031, 1061, 1071, 1083, 1110, 1144, 1166, 1175, 1190, 1208, 1227, 1249, 1279, 1287, 1311, 1321, 1328, 1343, 1353, 1363, 1385, 1396, 1397, 1427, 1431, 1439, 1485, 1493, 1502, 1526, 1680, 1779, 2957, 2999, 3020, 3022, 3028, 3054, 3056, 3086, 3107, 3112, 3468, 3523, 3577
Zero-point energy: 143.9 kcal/mol
Entropy at 298.15 K (vibrations below 60 cm^-1 counted as 60): 517.5 J/(mol K)
Rotational constants (GHz): 0.886, 0.327, 0.272

29
C8H13F3N2O3
O 0.8377 -0.2165 0.3516
C -1.5977 -0.3011 0.0922
H -0.1059 -1.5952 -0.8461
F 2.3466 0.5431 -3.0234
H 1.0626 2.2207 1.0000
C -1.5893 0.9462 0.9734
H -0.5027 -1.6508 2.0323
C -0.9788 2.1613 0.2720
H -1.4788 2.2855 -0.6933
H 0.8368 2.9500 -0.5900
C 2.8632 0.1994 -1.8352
H -2.7664 -2.1662 -0.2162
O 2.3891 0.9610 -0.8397
F 2.5969 -1.1017 -1.6742
H 0.4714 0.6006 -1.4997
H 0.8663 -3.5845 0.6175
F 4.1711 0.3554 -1.8929
H -1.7780 0.0101 -0.9442
O -3.5621 -1.0628 1.2594
C -2.7301 -1.2597 0.4095
C 0.5328 2.1230 0.0514
H 1.6960 -2.2328 1.0412
C 0.9938 0.8250 -0.5634
H -1.0688 0.7466 1.9118
N -0.3040 -2.0774 1.1359
N 0.9023 -2.8196 1.2767
H -1.2090 3.0570 0.8492
H -2.6227 1.1703 1.2344
C -0.2725 -1.0868 0.1097

### NN[C@@H]1O[C@H](OC(F)(F)F)CCC[C@H]1C=O, C8H13F3N2O3

Frequencies (harmonic, cm-1): 27, 32, 62, 72, 95, 121, 152, 189, 228, 245, 274, 282, 303, 323, 332, 386, 423, 440, 464, 512, 523, 573, 629, 648, 684, 699, 724, 798, 828, 854, 870, 885, 912, 969, 982, 1006, 1032, 1039, 1055, 1081, 1102, 1128, 1147, 1171, 1195, 1204, 1230, 1240, 1269, 1291, 1296, 1318, 1322, 1332, 1365, 1376, 1388, 1405, 1414, 1431, 1445, 1452, 1483, 1490, 1503, 1515, 1669, 1774, 2920, 3029, 3039, 3041, 3054, 3061, 3064, 3083, 3108, 3111, 3469, 3483, 3592
Zero-point energy: 144.0 kcal/mol
Entropy at 298.15 K (vibrations below 60 cm^-1 counted as 60): 517.8 J/(mol K)
Rotational constants (GHz): 0.762, 0.367, 0.334

29
C8H13F3N2O3
C 0.9458 -1.0783 -0.9097
H -1.2586 -0.5546 2.1564
C 0.3295 -1.9777 0.1805
C -1.7512 2.9290 0.4232
C 1.0562 0.4107 -0.5604
H 1.9616 -1.4448 -1.0741
H -2.7080 -0.5001 1.1496
H 0.5225 -3.0125 -0.1117
O -0.4531 -0.4904 -2.7947
H 3.9851 0.1036 0.6520
F -2.1867 3.8907 1.2172
F -2.6190 2.7976 -0.5877
C 0.1940 -1.3155 -2.1947
C -1.6198 -0.5562 1.1268
O 0.3116 0.7433 0.6205
C -1.0739 0.6822 0.4651
H 0.6746 1.0173 -1.3845
H 2.4500 1.7796 -0.1699
C -1.1785 -1.8248 0.4022
H 0.8755 -1.8035 1.1062
H 2.7006 0.4410 1.6194
H -1.5232 -2.6799 0.9844
F -0.5955 3.3226 -0.1214
N 2.4193 0.7826 -0.3538
H -1.7000 -1.8843 -0.5573
H 0.2431 -2.3568 -2.5641
O -1.6404 1.8058 1.1453
H -1.3421 0.7318 -0.5953
N 2.9808 0.0414 0.7305

### CO/C=C\N(C)CBr, C5H10BrNO

Frequencies (harmonic, cm-1): 39, 70, 95, 142, 175, 196, 231, 303, 360, 370, 452, 515, 586, 748, 755, 860, 894, 923, 1022, 1088, 1136, 1145, 1163, 1184, 1221, 1238, 1299, 1339, 1401, 1434, 1461, 1482, 1495, 1499, 1510, 1513, 1522, 1736, 3018, 3020, 3093, 3105, 3142, 3145, 3157, 3158, 3217, 3250
Zero-point energy: 94.2 kcal/mol
Entropy at 298.15 K (vibrations below 60 cm^-1 counted as 60): 417.6 J/(mol K)
Rotational constants (GHz): 1.549, 1.119, 0.717

18
C5H10BrNO
H -0.0954 -1.6992 0.2315
C -0.4989 0.7409 -0.7248
H -2.9474 1.2655 -0.0853
C -0.8296 -1.1252 0.7735
C 2.8257 -0.4020 -0.6111
N -1.3549 -0.0746 0.0255
H -1.6142 -1.7255 1.2149
H 2.9401 0.1270 0.3356
H 3.2840 0.1781 -1.4152
H 1.2662 1.2669 -1.7151
H -3.1836 -0.0927 1.0191
C 0.7594 0.5166 -1.1193
C -2.4607 0.6324 0.6523
H -2.1201 1.2467 1.4903
H -0.9481 1.6657 -1.0529
H 3.3021 -1.3747 -0.5485
Br 0.2238 -0.5126 2.4146
O 1.4518 -0.6332 -0.8853

### CCCOC(=O)[C@@H](N)F, C5H10FNO2

Frequencies (harmonic, cm-1): 28, 57, 79, 142, 168, 223, 278, 302, 320, 368, 413, 466, 538, 715, 770, 782, 798, 894, 920, 931, 952, 986, 1090, 1138, 1146, 1183, 1256, 1282, 1298, 1314, 1372, 1386, 1418, 1426, 1486, 1489, 1506, 1517, 1519, 1650, 1811, 3044, 3048, 3064, 3089, 3117, 3122, 3131, 3132, 3542, 3648
Zero-point energy: 99.1 kcal/mol
Entropy at 298.15 K (vibrations below 60 cm^-1 counted as 60): 417.4 J/(mol K)
Rotational constants (GHz): 3.262, 0.818, 0.720

19
C5H10FNO2
H 0.2546 -0.8157 3.0240
H 1.9466 0.9486 2.4751
C 1.2533 0.1931 0.6308
N -1.0682 -0.3388 -3.3989
H -1.9292 -0.3804 -3.9199
H -0.2083 0.7314 3.7289
H 2.0564 0.6561 0.0600
H -1.0065 0.1540 2.2672
C 0.0684 -0.3858 -1.3038
C -0.0533 0.2036 2.7898
H 0.6987 1.9293 1.7305
O 0.0405 0.2714 -0.1483
O 1.0084 -1.0012 -1.7330
C -1.2738 -0.3018 -2.0171
C 0.9975 0.9010 1.9385
H -1.8335 0.5793 -1.7171
H -0.4397 -1.0846 -3.6611
F -2.0115 -1.4016 -1.5245
H 1.4995 -0.8580 0.7791

### N[C@@H](CO)N=O, C2H6N2O2

Frequencies (harmonic, cm-1): 80, 136, 251, 271, 333, 409, 472, 506, 752, 817, 898, 903, 1000, 1099, 1177, 1196, 1226, 1309, 1375, 1420, 1440, 1517, 1600, 1672, 2994, 3090, 3126, 3510, 3599, 3780
Zero-point energy: 60.0 kcal/mol
Entropy at 298.15 K (vibrations below 60 cm^-1 counted as 60): 337.8 J/(mol K)
Rotational constants (GHz): 7.691, 2.357, 1.979

12
C2H6N2O2
N -1.4802 0.1496 -1.0155
H 0.0840 -1.6710 0.1311
H 1.8724 -0.2498 0.8158
O 1.9358 -0.7458 -0.0075
O -2.4112 0.1859 -0.2510
H 0.6552 -1.2509 -1.4915
H -0.4461 1.8098 1.0795
N -0.1704 0.8409 1.0058
C -0.1496 0.4019 -0.3550
H 0.3386 1.1430 -0.9883
C 0.6158 -0.9144 -0.4588
H -0.8444 0.3009 1.5354